Computed proton affinities of CNC(=O)OCC=O (gas phase, 298.15 K, ±1.9 kJ/mol)

{"ion_formed": "CNC(=[OH+])OCC=O", "atom": "O", "proton_affinity_kj_per_mol": 874}
{"ion_formed": "CNC(=O)[OH+]CC=O", "atom": "O", "proton_affinity_kj_per_mol": 776}